Calculated positions (Å), relaxed molecules. Atoms in the order of the SMILES, hydrogens last

C1: at (2.004, -0.271, 0.760)
C2: at (0.795, 0.296, 0.754)
C3: at (0.608, 1.772, 0.944)
C4: at (-0.448, -0.513, 0.518)
C5: at (-1.001, -0.331, -0.893)
N6: at (-2.182, -1.124, -1.056)
O7: at (-0.024, -0.700, -1.865)
H8: at (2.121, -1.339, 0.635)
H9: at (2.901, 0.316, 0.908)
H10: at (0.115, 2.223, 0.082)
H11: at (-0.030, 1.964, 1.808)
H12: at (1.559, 2.277, 1.097)
H13: at (-0.236, -1.575, 0.657)
H14: at (-1.231, -0.226, 1.221)
H15: at (-1.285, 0.713, -1.052)
H16: at (-2.561, -0.988, -1.984)
H17: at (-1.941, -2.104, -0.977)
H18: at (0.833, -0.389, -1.556)

Bonds of each atom but hydrogen, with their lengths:
C1: C2 1.335, H8 1.082, H9 1.082
C2: C1 1.335, C3 1.500, C4 1.502
C3: C2 1.500, H10 1.091, H11 1.091, H12 1.088
C4: C2 1.502, C5 1.526, H13 1.092, H14 1.091
C5: C4 1.526, N6 1.432, O7 1.427, H15 1.094
N6: C5 1.432, H16 1.012, H17 1.012
O7: C5 1.427, H18 0.963

Double bond: C1=C2

SMILES: C=C(C)C[C@H](N)O

---

N1: at (1.661, 3.148, 0.524)
C2: at (1.169, 2.106, 0.593)
C3: at (0.512, 0.790, 0.620)
O4: at (1.305, -0.069, 1.409)
C5: at (0.346, 0.278, -0.798)
C6: at (-0.463, -0.730, -1.151)
C7: at (-1.292, -1.448, -0.172)
O8: at (-1.162, -1.450, 1.016)
Br9: at (-2.719, -2.461, -1.001)
H10: at (-0.475, 0.927, 1.071)
H11: at (0.734, -0.811, 1.638)
H12: at (0.932, 0.761, -1.568)
H13: at (-0.547, -1.040, -2.181)

Bonds of each atom but hydrogen, with their lengths:
N1: C2 1.154
C2: N1 1.154, C3 1.471
C3: C2 1.471, O4 1.410, C5 1.517, H10 1.094
O4: C3 1.410, H11 0.964
C5: C3 1.517, C6 1.340, H12 1.081
C6: C5 1.340, C7 1.470, H13 1.079
C7: C6 1.470, O8 1.195, Br9 1.936
O8: C7 1.195
Br9: C7 1.936

Double bonds: C5=C6, C7=O8
Triple bond: N1#C2

SMILES: N#C[C@H](O)/C=C\C(=O)Br

---

C1: at (-0.778, -3.333, 2.832)
P2: at (0.243, -2.207, 1.797)
C3: at (0.242, -3.197, 0.246)
C4: at (-1.053, -0.989, 1.365)
C5: at (-1.183, 0.299, 2.151)
C6: at (-0.691, 0.417, 0.958)
C7: at (-0.142, 1.203, -0.118)
C8: at (0.053, 2.582, 0.034)
C9: at (0.587, 3.333, -0.999)
C10: at (0.918, 2.689, -2.184)
N11: at (1.487, 3.479, -3.282)
O12: at (1.770, 2.891, -4.315)
O13: at (1.642, 4.677, -3.095)
C14: at (0.736, 1.327, -2.368)
C15: at (0.202, 0.586, -1.324)
H16: at (-1.001, -2.851, 3.782)
H17: at (-0.218, -4.245, 3.039)
H18: at (-1.714, -3.597, 2.339)
H19: at (0.763, -2.655, -0.541)
H20: at (0.777, -4.132, 0.415)
H21: at (-0.771, -3.428, -0.087)
H22: at (-1.968, -1.420, 0.948)
H23: at (-1.492, 0.726, 3.085)
H24: at (-0.212, 3.055, 0.969)
H25: at (0.751, 4.394, -0.907)
H26: at (1.011, 0.874, -3.307)
H27: at (0.047, -0.478, -1.433)

Bonds of each atom but hydrogen, with their lengths:
C1: P2 1.839, H16 1.088, H17 1.090, H18 1.090
P2: C1 1.839, C3 1.840, C4 1.830
C3: P2 1.840, H19 1.088, H20 1.090, H21 1.091
C4: P2 1.830, C5 1.514, C6 1.508, H22 1.094
C5: C4 1.514, C6 1.296, H23 1.072
C6: C4 1.508, C5 1.296, C7 1.441
C7: C6 1.441, C8 1.401, C15 1.398
C8: C7 1.401, C9 1.384, H24 1.081
C9: C8 1.384, C10 1.389, H25 1.078
C10: C9 1.389, N11 1.467, C14 1.386
N11: C10 1.467, O12 1.222, O13 1.222
O12: N11 1.222
O13: N11 1.222
C14: C10 1.386, C15 1.387, H26 1.078
C15: C7 1.398, C14 1.387, H27 1.081

Double bonds: C5=C6, N11=O12
Aromatic bonds: C7:C8, C7:C15, C8:C9, C9:C10, C10:C14, C14:C15

SMILES: CP(C)[C@H]1C=C1c1ccc([N+](=O)[O-])cc1

---

C1: at (0.231, 2.726, -0.001)
S2: at (-1.093, 1.513, 0.030)
O3: at (-1.082, 0.895, 1.385)
C4: at (-0.339, 0.283, -1.059)
B5: at (0.793, -0.485, -0.275)
C6: at (0.651, -1.986, 0.020)
C7: at (-0.553, -2.339, 0.826)
O8: at (-0.485, -2.692, -0.535)
H9: at (-0.041, 3.488, 0.725)
H10: at (0.284, 3.165, -0.996)
H11: at (1.172, 2.260, 0.278)
H12: at (0.053, 0.807, -1.935)
H13: at (-1.146, -0.376, -1.374)
H14: at (1.760, 0.087, 0.117)
H15: at (1.509, -2.629, 0.183)
H16: at (-1.262, -1.562, 1.083)
H17: at (-0.453, -3.158, 1.527)

Bonds of each atom but hydrogen, with their lengths:
C1: S2 1.796, H9 1.087, H10 1.089, H11 1.086
S2: C1 1.796, O3 1.489, C4 1.808
O3: S2 1.489
C4: S2 1.808, B5 1.577, H12 1.093, H13 1.088
B5: C4 1.577, C6 1.536, H14 1.190
C6: B5 1.536, C7 1.491, O8 1.448, H15 1.085
C7: C6 1.491, O8 1.408, H16 1.083, H17 1.083
O8: C6 1.448, C7 1.408

Double bond: S2=O3

SMILES: C[S@](=O)CB[C@H]1CO1

---

C1: at (2.072, -1.717, -0.762)
C2: at (1.468, -1.887, -1.936)
C3: at (0.032, -1.547, -2.238)
C4: at (-0.725, -0.993, -1.091)
C5: at (-1.696, -1.486, -0.284)
C6: at (-1.983, -0.475, 0.695)
C7: at (-1.153, 0.543, 0.389)
O8: at (-0.989, 1.776, 0.936)
C9: at (0.147, 1.932, 1.703)
C10: at (0.227, 3.337, 2.208)
O11: at (0.917, 1.045, 1.910)
O12: at (-0.387, 0.274, -0.687)
H13: at (3.109, -1.991, -0.635)
H14: at (1.562, -1.294, 0.092)
H15: at (2.028, -2.299, -2.767)
H16: at (-0.488, -2.445, -2.577)
H17: at (-0.001, -0.844, -3.074)
H18: at (-2.150, -2.458, -0.369)
H19: at (-2.689, -0.505, 1.504)
H20: at (1.151, 3.469, 2.758)
H21: at (0.178, 4.030, 1.372)
H22: at (-0.626, 3.536, 2.854)

Bonds of each atom but hydrogen, with their lengths:
C1: C2 1.331, H13 1.080, H14 1.081
C2: C1 1.331, C3 1.506, H15 1.083
C3: C2 1.506, C4 1.482, H16 1.092, H17 1.093
C4: C3 1.482, C5 1.355, O12 1.372
C5: C4 1.355, C6 1.436, H18 1.076
C6: C5 1.436, C7 1.349, H19 1.074
C7: C6 1.349, O8 1.359, O12 1.348
O8: C7 1.359, C9 1.380
C9: O8 1.380, C10 1.495, O11 1.193
C10: C9 1.495, H20 1.083, H21 1.087, H22 1.088
O11: C9 1.193
O12: C4 1.372, C7 1.348

Double bonds: C1=C2, C9=O11
Aromatic bonds: C4:C5, C4:O12, C5:C6, C6:C7, C7:O12

SMILES: C=CCc1ccc(OC(C)=O)o1

---

O1: at (-1.801, 1.766, 1.894)
C2: at (-1.275, 2.530, 1.131)
O3: at (-1.331, 3.870, 1.289)
C4: at (-0.513, 2.159, -0.114)
C5: at (-0.238, 0.694, -0.205)
C6: at (1.004, 0.238, -0.379)
O7: at (1.405, -1.050, -0.479)
C8: at (0.384, -2.024, -0.395)
C9: at (1.018, -3.377, -0.536)
F10: at (1.450, -3.571, -1.835)
H11: at (-1.855, 4.026, 2.084)
H12: at (-1.118, 2.509, -0.955)
H13: at (0.407, 2.743, -0.142)
H14: at (-1.082, 0.028, -0.109)
H15: at (1.851, 0.906, -0.459)
H16: at (-0.121, -1.958, 0.573)
H17: at (-0.351, -1.869, -1.188)
H18: at (0.289, -4.153, -0.304)
H19: at (1.880, -3.466, 0.123)

Bonds of each atom but hydrogen, with their lengths:
O1: C2 1.201
C2: O1 1.201, O3 1.350, C4 1.506
O3: C2 1.350, H11 0.965
C4: C2 1.506, C5 1.493, H12 1.094, H13 1.090
C5: C4 1.493, C6 1.334, H14 1.079
C6: C5 1.334, O7 1.353, H15 1.082
O7: C6 1.353, C8 1.414
C8: O7 1.414, C9 1.501, H16 1.094, H17 1.092
C9: C8 1.501, F10 1.383, H18 1.090, H19 1.089
F10: C9 1.383

Double bonds: O1=C2, C5=C6

SMILES: O=C(O)C/C=C/OCCF